Conformers, computed (isolated molecules, atoms numbered as in the SMILES, hydrogens last, ±0.4 kJ/mol)

**C=CCCCP(=O)(OC)OC**

conformer: shape | energy above the lowest (kJ/mol)
1: C1-C2-C3-C4 -120°; C2-C3-C4-C5 64°; C3-C4-C5-P6 177°; C4-C5-P6-O7 -54°; C5-P6-O8-C9 97° | 0.0
2: C1-C2-C3-C4 -119°; C2-C3-C4-C5 65°; C3-C4-C5-P6 -177°; C4-C5-P6-O7 58°; C5-P6-O8-C9 108° | 0.6
3: C1-C2-C3-C4 118°; C2-C3-C4-C5 179°; C3-C4-C5-P6 178°; C4-C5-P6-O7 179°; C5-P6-O8-C9 -96° | 1.8
4: C1-C2-C3-C4 -119°; C2-C3-C4-C5 -178°; C3-C4-C5-P6 178°; C4-C5-P6-O7 179°; C5-P6-O8-C9 175° | 2.0
5: C1-C2-C3-C4 -113°; C2-C3-C4-C5 65°; C3-C4-C5-P6 71°; C4-C5-P6-O7 40°; C5-P6-O8-C9 132° | 2.3

**C=CCCCS**

1: C1-C2-C3-C4 -121°; C2-C3-C4-C5 58°; C3-C4-C5-S6 64°; C4-C5-S6-H16 -77° | 0.0
2: C1-C2-C3-C4 -116°; C2-C3-C4-C5 63°; C3-C4-C5-S6 63°; C4-C5-S6-H16 65° | 0.4
3: C1-C2-C3-C4 -119°; C2-C3-C4-C5 64°; C3-C4-C5-S6 -179°; C4-C5-S6-H16 -62° | 1.6
4: C1-C2-C3-C4 -120°; C2-C3-C4-C5 66°; C3-C4-C5-S6 177°; C4-C5-S6-H16 63° | 2.2
5: C1-C2-C3-C4 -118°; C2-C3-C4-C5 -178°; C3-C4-C5-S6 -179°; C4-C5-S6-H16 -62° | 2.5